**Computed reaction energies (isolated molecules, 298.15 K, ±0.03 eV)**

reaction: heat of reaction (eV), Gibbs energy of reaction (eV)
- COc1c(O)cccc1OC(C)=O + ClCl (chlorine) ⇌ COc1c(O)cccc1OC(=O)CCl + Cl (hydrogen chloride): -1.001, -0.947
- COc1c(O)cccc1OC(C)=O + O[N+](=O)[O-] (nitric acid) ⇌ COc1c(OC(C)=O)ccc([N+](=O)[O-])c1O + O (water): -1.375, -1.277
- COc1c(O)cccc1OC(C)=O + O (water) ⇌ CC(=O)O (acetic acid) + COc1c(O)cccc1O: -0.146, -0.193
- COc1c(O)cccc1OC(C)=O + ClCl (chlorine) ⇌ COc1c(O)cc(Cl)cc1OC(C)=O + Cl (hydrogen chloride): -1.214, -1.181
- COc1c(S)cccc1C1CC1 + [H][H] (hydrogen) ⇌ CCCc1cccc(S)c1OC: -1.565, -1.236
- COc1c(S)cccc1C1CC1 + ClCl (chlorine) ⇌ COc1c(S)cccc1C1(Cl)CC1 + Cl (hydrogen chloride): -1.227, -1.203
- COc1c(S)cccc1C1CC1 + ClCl (chlorine) ⇌ COc1c(S)ccc(Cl)c1C1CC1 + Cl (hydrogen chloride): -1.201, -1.187
- COc1c(S)cccc1C1CC1 + [H][H] (hydrogen) ⇌ COc1c(S)cccc1C(C)C: -1.578, -1.235
- COc1c(SC)cccc1S(C)(=O)=O + O[N+](=O)[O-] (nitric acid) ⇌ COc1c(SC)cc([N+](=O)[O-])cc1S(C)(=O)=O + O (water): -1.252, -1.193
- COc1c(SC)cccc1S(C)(=O)=O + ClCl (chlorine) ⇌ COc1c(S(C)(=O)=O)ccc(Cl)c1SC + Cl (hydrogen chloride): -1.145, -1.138
- COc1c(SC)cccc1S(C)(=O)=O + ClCl (chlorine) ⇌ CSc1cccc(S(C)(=O)=O)c1OCCl + Cl (hydrogen chloride): -1.238, -1.214
- COc1c(SC)cccc1S(C)(=O)=O + ClCl (chlorine) ⇌ COc1c(SC)cccc1S(=O)(=O)CCl + Cl (hydrogen chloride): -0.991, -0.976
- COc1cccc(C#N)c1C1CC1 + ClCl (chlorine) ⇌ COc1c(Cl)ccc(C#N)c1C1CC1 + Cl (hydrogen chloride): -1.120, -1.134
- COc1cccc(C#N)c1C1CC1 + O[N+](=O)[O-] (nitric acid) ⇌ COc1ccc([N+](=O)[O-])c(C#N)c1C1CC1 + O (water): -1.068, -1.013
- COc1cccc(C#N)c1C1CC1 + [H][H] (hydrogen) ⇌ CCCc1c(C#N)cccc1OC: -1.665, -1.346
- COc1cccc(C#N)c1C1CC1 + ClCl (chlorine) ⇌ COc1ccc(Cl)c(C#N)c1C1CC1 + Cl (hydrogen chloride): -1.175, -1.165
- COc1cccc(C(C)(C)C)c1OC(C)=O + ClCl (chlorine) ⇌ COc1cc(Cl)cc(C(C)(C)C)c1OC(C)=O + Cl (hydrogen chloride): -1.282, -1.258
- COc1cccc(C(C)(C)C)c1OC(C)=O + C (methane) ⇌ CC(C)C (isobutane) + COc1cccc(C)c1OC(C)=O: 0.042, -0.088
- COc1cccc(C(C)(C)C)c1OC(C)=O + ClCl (chlorine) ⇌ COc1cccc(C(C)(C)C)c1OC(=O)CCl + Cl (hydrogen chloride): -1.011, -0.960
- COc1cccc(C(C)(C)C)c1OC(C)=O + O (water) ⇌ CC(=O)O (acetic acid) + COc1cccc(C(C)(C)C)c1O: -0.188, -0.246
- COc1cccc(C(N)=O)c1Cl + ClCl (chlorine) ⇌ COc1c(Cl)ccc(C(N)=O)c1Cl + Cl (hydrogen chloride): -1.121, -1.112
- COc1cccc(C(N)=O)c1Cl + O (water) ⇌ COc1cccc(C(=O)O)c1Cl + N (ammonia): 0.136, 0.139
- COc1cccc(C(N)=O)c1Cl + ClCl (chlorine) ⇌ NC(=O)c1cccc(OCCl)c1Cl + Cl (hydrogen chloride): -1.255, -1.234
- COc1cccc(C(N)=O)c1Cl + ClCl (chlorine) ⇌ COc1ccc(Cl)c(C(N)=O)c1Cl + Cl (hydrogen chloride): -1.122, -1.125
- COc1cccc(C2CC2)c1C(C)C + C (methane) ⇌ CCC (propane) + COc1cccc(C2CC2)c1C: 0.075, -0.029
- COc1cccc(C2CC2)c1C(C)C + ClCl (chlorine) ⇌ COc1cccc(C2CC2Cl)c1C(C)C + Cl (hydrogen chloride): -1.270, -1.244
- COc1cccc(C2CC2)c1C(C)C + ClCl (chlorine) ⇌ COc1ccc(Cl)c(C2CC2)c1C(C)C + Cl (hydrogen chloride): -1.192, -1.150
- COc1cccc(C2CC2)c1C(C)C + ClCl (chlorine) ⇌ COc1cc(Cl)cc(C2CC2)c1C(C)C + Cl (hydrogen chloride): -1.301, -1.277
- COc1cccc(CO)c1C#N + ClCl (chlorine) ⇌ COc1c(Cl)ccc(CO)c1C#N + Cl (hydrogen chloride): -1.065, -1.082
- COc1cccc(CO)c1C#N + O (water) ⇌ COc1cccc(CO)c1C(N)=O: -0.807, -0.272
- COc1cccc(CO)c1C#N + ClCl (chlorine) ⇌ COc1ccc(Cl)c(CO)c1C#N + Cl (hydrogen chloride): -1.169, -1.142
- COc1cccc(CO)c1C#N + ClCl (chlorine) ⇌ COc1cccc(C(O)Cl)c1C#N + Cl (hydrogen chloride): -1.364, -1.336